## Calculated proton affinities (gas phase, 298.15 K, ±0.5 kcal/mol)

### CS(=O)(=O)c1ccc(N)nc1

ion formed	atom	proton affinity (kcal/mol)
CS(=O)(=O)c1ccc(N)[nH+]c1	N	217.8
CS(=O)(=[OH+])c1ccc(N)nc1	O	201.1
CS(=O)(=O)c1ccc([NH3+])nc1	N	198.9

### C=CC(Br)NC=CC1CCC1

ion formed	atom	proton affinity (kcal/mol)
C=CC(Br)[NH2+]C=CC1CCC1	N	211.4